Calculated geometry and vibrations (gas phase, Å, at the energy minimum)

N[C@](O)(CBr)c1ccncc1, C7H9BrN2O

Frequencies (harmonic, cm-1): 41, 79, 99, 184, 226, 248, 310, 356, 376, 386, 407, 472, 496, 546, 617, 676, 686, 764, 771, 844, 854, 892, 899, 937, 989, 1008, 1009, 1064, 1090, 1106, 1131, 1209, 1241, 1244, 1256, 1265, 1291, 1354, 1419, 1440, 1466, 1529, 1609, 1644, 1661, 3117, 3175, 3177, 3196, 3212, 3229, 3500, 3591, 3783
Zero-point energy: 98.9 kcal/mol
Entropy at 298.15 K (vibrations below 60 cm^-1 counted as 60): 426.0 J/(mol K)
Rotational constants (GHz): 2.208, 0.362, 0.352

20
N[C@](O)(CBr)c1ccncc1 C7H9BrN2O
H 2.028 -0.148 -1.108
O 1.756 0.392 1.157
C 0.045 -0.322 -0.296
C -1.239 -0.785 -0.568
Br 0.242 2.899 2.428
H 0.328 2.311 0.021
C -1.489 -1.384 -1.796
C 0.663 -1.103 -2.470
H 1.967 0.977 1.892
H 0.007 -1.183 2.226
H -2.023 -0.693 0.170
H -2.479 -1.752 -2.029
H 1.405 -1.247 -3.244
N -0.564 -1.549 -2.746
H -0.238 0.269 2.948
C 1.016 -0.483 -1.276
H -1.244 1.842 0.740
C 0.346 0.391 1.011
C -0.166 1.821 0.853
N -0.361 -0.251 2.088

N[C@](O)(CC(=O)O)[C@@H]1CO1, C5H9NO4

Frequencies (harmonic, cm-1): 62, 93, 108, 214, 246, 279, 326, 358, 388, 404, 443, 482, 522, 565, 637, 714, 762, 857, 895, 900, 928, 933, 973, 994, 1064, 1095, 1106, 1145, 1170, 1180, 1210, 1280, 1282, 1331, 1347, 1398, 1468, 1479, 1483, 1537, 1649, 1834, 3059, 3136, 3149, 3155, 3236, 3390, 3487, 3576, 3797
Zero-point energy: 96.0 kcal/mol
Entropy at 298.15 K (vibrations below 60 cm^-1 counted as 60): 403.2 J/(mol K)
Rotational constants (GHz): 1.963, 1.066, 0.910

19
N[C@](O)(CC(=O)O)[C@@H]1CO1 C5H9NO4
O 0.436 1.958 -1.241
O 1.543 -2.561 0.915
H 1.411 1.613 0.625
H -1.892 0.715 -1.678
H -1.013 1.745 0.550
C 1.483 1.394 -0.431
O -1.782 -0.146 -1.262
C -0.704 -0.051 -0.344
C 0.759 -1.659 1.032
H -1.317 -1.865 0.589
C 0.487 0.539 -1.065
H -1.974 0.541 1.107
H 0.764 -0.013 -1.955
H -0.245 -2.102 -0.784
H 0.175 -0.075 1.883
N -1.032 0.765 0.812
C -0.423 -1.484 0.091
H 2.470 1.453 -0.869
O 0.856 -0.768 2.027

N[C@](O)(CC(=O)O)Cc1ccco1, C8H11NO4

Frequencies (harmonic, cm-1): 29, 46, 60, 73, 124, 174, 250, 296, 315, 353, 356, 369, 410, 510, 538, 542, 553, 612, 649, 671, 696, 743, 770, 827, 830, 879, 881, 893, 901, 926, 939, 954, 1026, 1031, 1081, 1110, 1158, 1177, 1182, 1223, 1242, 1263, 1272, 1308, 1316, 1376, 1415, 1430, 1453, 1467, 1477, 1546, 1644, 1670, 1789, 3063, 3066, 3124, 3127, 3259, 3273, 3291, 3498, 3580, 3765, 3770
Zero-point energy: 121.0 kcal/mol
Entropy at 298.15 K (vibrations below 60 cm^-1 counted as 60): 464.0 J/(mol K)
Rotational constants (GHz): 1.379, 0.497, 0.436

24
N[C@](O)(CC(=O)O)Cc1ccco1 C8H11NO4
H 1.304 -0.030 2.869
H 0.486 2.143 1.047
C 0.310 0.222 1.130
H 0.671 -1.876 0.893
C 1.065 -0.944 0.490
H -0.056 0.847 3.022
O 0.981 1.396 0.691
N 0.341 0.036 2.564
H -1.176 0.332 -0.424
H 1.330 -0.453 -4.211
H -1.645 -0.691 0.927
C 1.068 -0.761 -3.215
H 2.399 0.434 -1.835
O -3.247 1.241 1.038
O 0.059 -1.822 -1.531
H -3.666 2.035 1.395
C 0.124 -1.674 -2.882
C -1.928 1.387 1.225
C 1.632 -0.306 -1.980
C -1.144 0.239 0.663
O -1.460 2.361 1.771
H -0.548 -2.285 -3.454
H 2.107 -0.852 0.800
C 0.991 -0.978 -0.991

N[C@](O)(CC(=O)O)Cc1cccs1, C8H11NO3S

Frequencies (harmonic, cm-1): 33, 69, 78, 107, 128, 217, 261, 274, 305, 362, 373, 381, 392, 415, 481, 523, 536, 576, 608, 628, 698, 711, 733, 762, 816, 866, 872, 897, 900, 912, 930, 948, 983, 1042, 1068, 1090, 1100, 1114, 1178, 1194, 1240, 1282, 1300, 1313, 1339, 1380, 1400, 1413, 1468, 1478, 1479, 1484, 1579, 1664, 1825, 3046, 3058, 3103, 3139, 3206, 3226, 3256, 3384, 3493, 3575, 3770
Zero-point energy: 119.3 kcal/mol
Entropy at 298.15 K (vibrations below 60 cm^-1 counted as 60): 461.4 J/(mol K)
Rotational constants (GHz): 1.172, 0.515, 0.401

24
N[C@](O)(CC(=O)O)Cc1cccs1 C8H11NO3S
H -0.299 0.049 -2.668
H 1.643 0.306 0.515
H -2.490 1.913 2.724
C -0.124 0.332 -1.628
C -0.232 -0.163 1.388
H -1.075 -1.812 -0.374
H -1.088 0.546 -1.172
H 2.195 0.541 -1.944
H 1.452 -1.395 0.930
O 0.187 2.692 -1.372
H -0.389 1.973 1.140
C 0.682 1.622 -1.608
H 2.274 -1.893 -1.143
C 0.539 -0.855 -0.924
N 1.739 -1.204 -1.657
S -1.119 -1.372 2.241
H 1.468 -1.636 -2.534
C -2.225 -0.222 2.864
C -0.782 1.074 1.593
O -0.330 -1.975 -0.963
C 0.935 -0.523 0.524
O 1.985 1.499 -1.884
C -1.923 1.040 2.440
H -3.024 -0.535 3.514

N[C@](O)(CC(=O)O)[N+](=O)[O-], C3H6N2O5

Frequencies (harmonic, cm-1): 28, 50, 90, 185, 267, 288, 319, 346, 354, 396, 474, 528, 532, 586, 612, 653, 685, 764, 843, 848, 905, 926, 1024, 1103, 1171, 1210, 1237, 1315, 1381, 1410, 1429, 1459, 1479, 1612, 1652, 1800, 3084, 3149, 3525, 3623, 3705, 3760
Zero-point energy: 72.6 kcal/mol
Entropy at 298.15 K (vibrations below 60 cm^-1 counted as 60): 408.6 J/(mol K)
Rotational constants (GHz): 1.944, 1.070, 1.017

16
N[C@](O)(CC(=O)O)[N+](=O)[O-] C3H6N2O5
H 0.909 -2.065 -1.722
H 1.151 0.109 1.190
O -1.375 1.705 0.074
O 0.024 2.281 1.721
O -0.401 -0.093 -1.771
N 1.233 -1.436 -0.999
O -2.028 -1.418 -0.210
H -1.098 0.524 -1.504
C 0.196 -0.545 -0.637
H -0.689 2.914 1.877
H 1.553 -1.966 -0.200
O -0.483 -1.826 1.260
N -0.896 -1.335 0.216
C -0.332 1.547 0.662
H 1.514 1.061 -0.249
C 0.722 0.542 0.291

N[C@](O)(CC(=O)O)c1ccc(Cl)cc1, C9H10ClNO3

Frequencies (harmonic, cm-1): 23, 44, 52, 85, 148, 189, 210, 255, 285, 312, 339, 366, 379, 418, 436, 485, 493, 503, 540, 579, 619, 640, 684, 730, 742, 803, 843, 850, 854, 896, 922, 970, 982, 998, 1034, 1082, 1119, 1120, 1130, 1178, 1188, 1198, 1253, 1297, 1310, 1323, 1340, 1396, 1426, 1440, 1462, 1527, 1618, 1642, 1650, 1812, 3080, 3144, 3202, 3203, 3216, 3217, 3501, 3601, 3764, 3824
Zero-point energy: 115.8 kcal/mol
Entropy at 298.15 K (vibrations below 60 cm^-1 counted as 60): 480.6 J/(mol K)
Rotational constants (GHz): 1.761, 0.250, 0.244

24
N[C@](O)(CC(=O)O)c1ccc(Cl)cc1 C9H10ClNO3
C 1.466 0.402 1.046
H 1.031 1.043 1.798
C 0.726 0.084 -0.093
Cl 4.899 -1.542 0.451
O -3.878 -1.142 -0.001
O -3.578 1.059 0.230
H 3.330 0.154 2.096
C 1.290 -0.753 -1.054
N -0.835 1.864 0.388
H -4.788 -0.826 -0.072
H 0.720 -1.010 -1.934
C 3.297 -0.921 0.244
O -1.068 0.593 -1.643
H -1.784 2.203 0.288
H -0.556 1.276 -2.083
H -1.465 -0.488 1.433
H 3.015 -1.901 -1.639
C -3.113 -0.051 0.184
C -1.664 -0.421 0.363
H -1.491 -1.400 -0.077
H -0.182 2.537 0.011
C 2.576 -1.256 -0.893
C -0.701 0.590 -0.260
C 2.753 -0.095 1.218